Enthalpies of isomers of C14H18 (calculated, gas phase, 298.15 K, machine-learned potential, ±0.2 kcal/mol)

isomer	ΔH relative to the lowest isomer listed (kcal/mol)
CC(C)[C@H]1C[C@@H]1/C=C/c1ccccc1	0.0
CC(C)[C@H]1C[C@@H]1/C=C\c1ccccc1	1.6
CC(C)[C@H]1C[C@H]1/C=C\c1ccccc1	2.0
CC(C)[C@H]1C[C@H]1/C=C/c1ccccc1	0.9